Heats of reaction (calculated, gas phase, 298.15 K, ±0.9 kcal/mol)

| reaction | type | heat of reaction (kcal/mol) |
| --- | --- | --- |
| CC(=O)c1ccc2cccc(C(C)C)c2c1 + methanol (CO) → COC(C)(O)c1ccc2cccc(C(C)C)c2c1 | addition of methanol to the carbonyl group | -7.1 |
| CC(=O)c1ccc2cccc(C(C)C)c2c1 + chlorine (ClCl) → CC(=O)c1ccc2cccc(C(C)CCl)c2c1 + hydrogen chloride (Cl) | chlorination of a saturated carbon | -29.1 |
| CC(=O)c1ccc2cccc(C(C)C)c2c1 + hydrogen ([H][H]) → CC(C)c1cccc2ccc(C(C)O)cc12 | hydrogenation of the C=O bond | -11.9 |
| CC(=O)c1ccc2cccc(C(C)C)c2c1 + methane (C) → CC(=O)c1ccc2cccc(C)c2c1 + propane (CCC) | exchange of groups with methane | 2.5 |
| CC(=O)c1ccc2cccc(C(C)C)c2c1 + methylamine (CN) → CN=C(C)c1ccc2cccc(C(C)C)c2c1 + water (O) | imine formation with methylamine | 0.3 |
| CC(=O)c1ccc2cccc(C(C)C)c2c1 + chlorine (ClCl) → CC(=O)c1ccc2cccc(C(C)(C)Cl)c2c1 + hydrogen chloride (Cl) | chlorination of a saturated carbon | -28.9 |
| CC(=O)c1ccc2cccc(C(C)C)c2c1 + water (O) → CC(C)c1cccc2ccc(C(C)(O)O)cc12 | hydration of the carbonyl group | -2.8 |
| CC(=O)c1ccc2cccc(C(C)C)c2c1 + hydroxylamine (NO) → CC(=NO)c1ccc2cccc(C(C)C)c2c1 + water (O) | oxime formation | -10.1 |
| CC(=O)c1ccc2cccc(C(N)=O)c2c1 + methylamine (CN) → CN=C(C)c1ccc2cccc(C(N)=O)c2c1 + water (O) | imine formation with methylamine | -0.1 |
| CC(=O)c1ccc2cccc(C(N)=O)c2c1 + water (O) → CC(=O)c1ccc2cccc(C(=O)O)c2c1 + ammonia (N) | hydrolysis of the C(=O)-N bond | 0.9 |
| CC(=O)c1ccc2cccc(C(N)=O)c2c1 + hydroxylamine (NO) → CC(=NO)c1ccc2cccc(C(N)=O)c2c1 + water (O) | oxime formation | -10.2 |
| CC(=O)c1ccc2cccc(C(N)=O)c2c1 + chlorine (ClCl) → CC(=O)c1ccc2cccc(C(N)=O)c2c1Cl + hydrogen chloride (Cl) | chlorination of the aromatic ring | -18.1 |
| CC(=O)c1ccc2cccc(C(N)=O)c2c1 + methanol (CO) → COC(C)(O)c1ccc2cccc(C(N)=O)c2c1 | addition of methanol to the carbonyl group | -6.1 |
| CC(=O)c1ccc2cccc(C(N)=O)c2c1 + hydrogen ([H][H]) → CC(O)c1ccc2cccc(C(N)=O)c2c1 | hydrogenation of the C=O bond | -11.9 |
| CC(=O)c1ccc2cccc(C(N)=O)c2c1 + chlorine (ClCl) → NC(=O)c1cccc2ccc(C(=O)CCl)cc12 + hydrogen chloride (Cl) | chlorination of a saturated carbon | -24.3 |
| CC(=O)c1ccc2cccc(C(N)=O)c2c1 + methane (C) → CC(=O)c1ccc2cccc(C)c2c1 + formamide (NC=O) | exchange of groups with methane | 6.8 |